Geometry (computed, isolated molecules, Å, at the energy minimum):

17
C4H9ClO2S
O -1.1072 1.4963 1.2245
H 0.0210 0.2880 1.8558
C 1.0367 -0.3343 -0.5767
H 2.0009 0.8474 0.9401
H -2.1467 -0.9910 -1.0973
C 1.6001 -0.1650 0.8312
C 0.1065 0.7683 -1.0605
H 0.5679 -1.3118 -0.6586
H -0.1980 0.5800 -2.0918
H -1.4124 -1.1899 0.5364
H 0.6221 1.7296 -1.0359
S -1.4400 1.0887 -0.1723
O 0.6386 -0.4646 1.8094
H -3.0577 -0.5210 0.3595
C -2.0696 -0.5896 -0.0879
H 2.4201 -0.8691 0.9531
Cl 2.4176 -0.3619 -1.7291
SMILES: C[S@@](=O)C[C@@H](Cl)CO